**Effects of one substituent (calculated, gas phase, 298.15 K, from a machine-learned potential, ±2 kJ/mol)**

Bond dissociation enthalpy

substituent: molecule, product, bond dissociation enthalpy (kJ/mol)
cyclopropyl: COC(O)(S)CC1CC1, CO[C](O)S + [CH2]C1CC1, 347.9
cyclobutyl: COC(O)(S)CC1CCC1, CO[C](O)S + [CH2]C1CCC1, 353.3
ethyl: CCCC(O)(S)OC, [CH2]CC + CO[C](O)S, 357.7
H: COC(C)(O)S, CO[C](O)S + [CH3], 360.4
nitro: COC(O)(S)C[N+](=O)[O-], CO[C](O)S + [CH2][N+](=O)[O-], 361.4
propargyl: C#CCCC(O)(S)OC, C#CC[CH2] + CO[C](O)S, 364.4
aminomethyl: COC(O)(S)CCN, CO[C](O)S + [CH2]CN, 379.6

substituent: molecule, product, bond dissociation enthalpy (kJ/mol)
bromo: CC(C)c1cccc(CCBr)c1, CC(C)c1c[c]ccc1 + [CH2]CBr, 421.8
tert-butyl: CC(C)c1cccc(CCC(C)(C)C)c1, CC(C)c1c[c]ccc1 + [CH2]CC(C)(C)C, 427.3
methylthio: CSCCc1cccc(C(C)C)c1, [CH2]CSC + CC(C)c1c[c]ccc1, 429.1
methyl: CCCc1cccc(C(C)C)c1, [CH2]CC + CC(C)c1c[c]ccc1, 429.1
ethyl: CCCCc1cccc(C(C)C)c1, [CH2]CCC + CC(C)c1c[c]ccc1, 429.3
formyl: CC(C)c1cccc(CCC=O)c1, CC(C)c1c[c]ccc1 + [CH2]CC=O, 429.3
chloro: CC(C)c1cccc(CCCl)c1, CC(C)c1c[c]ccc1 + [CH2]CCl, 429.4
mercapto: CC(C)c1cccc(CCS)c1, CC(C)c1c[c]ccc1 + [CH2]CS, 429.7
isopropyl: CC(C)CCc1cccc(C(C)C)c1, [CH2]CC(C)C + CC(C)c1c[c]ccc1, 430.3
aminomethyl: CC(C)c1cccc(CCCN)c1, CC(C)c1c[c]ccc1 + [CH2]CCN, 431.3
trifluoromethyl: CC(C)c1cccc(CCC(F)(F)F)c1, CC(C)c1c[c]ccc1 + [CH2]CC(F)(F)F, 432.8
ethynyl: C#CCCc1cccc(C(C)C)c1, C#CC[CH2] + CC(C)c1c[c]ccc1, 433.1
methylsulfonyl: CC(C)c1cccc(CCS(C)(=O)=O)c1, CC(C)c1c[c]ccc1 + [CH2]CS(C)(=O)=O, 433.3
amino: CC(C)c1cccc(CCN)c1, CC(C)c1c[c]ccc1 + [CH2]CN, 434.1
carbamoyl: CC(C)c1cccc(CCC(N)=O)c1, CC(C)c1c[c]ccc1 + [CH2]CC(N)=O, 435.0
hydroxy: CC(C)c1cccc(CCO)c1, CC(C)c1c[c]ccc1 + [CH2]CO, 435.5
acetoxy: CC(=O)OCCc1cccc(C(C)C)c1, [CH2]COC(C)=O + CC(C)c1c[c]ccc1, 435.6
benzyl: CC(C)c1cccc(CCCc2ccccc2)c1, CC(C)c1c[c]ccc1 + [CH2]CCc1ccccc1, 435.8
phenyl: CC(C)c1cccc(CCc2ccccc2)c1, CC(C)c1c[c]ccc1 + [CH2]Cc1ccccc1, 438.7
acetamido: CC(=O)NCCc1cccc(C(C)C)c1, [CH2]CNC(C)=O + CC(C)c1c[c]ccc1, 439.4

Deprotonation enthalpy

substituent: molecule, product, deprotonation enthalpy (kJ/mol)
formyl: CC(=O)NCOC(=O)C(N)C=O, CC(=O)NCOC(=O)[C-](N)C=O, 1388.3
cyano: CC(=O)NCOC(=O)C(N)C#N, CC(=O)NCOC(=O)[C-](N)C#N, 1398.9
carboxy: CC(=O)NCOC(=O)C(N)C(=O)O, CC(=O)NCOC(=O)[C-](N)C(=O)O, 1408.9
methylsulfonyl: CC(=O)NCOC(=O)C(N)S(C)(=O)=O, CC(=O)NCOC(=O)[C-](N)S(C)(=O)=O, 1416.5
methoxycarbonyl: COC(=O)C(N)C(=O)OCNC(C)=O, COC(=O)[C-](N)C(=O)OCNC(C)=O, 1431.8
ethynyl: C#CC(N)C(=O)OCNC(C)=O, C#C[C-](N)C(=O)OCNC(C)=O, 1442.2
carbamoyl: CC(=O)NCOC(=O)C(N)C(N)=O, CC(=O)NCOC(=O)[C-](N)C(N)=O, 1444.0
vinyl: C=CC(N)C(=O)OCNC(C)=O, C=C[C-](N)C(=O)OCNC(C)=O, 1445.7
trifluoromethyl: CC(=O)NCOC(=O)C(N)C(F)(F)F, CC(=O)NCOC(=O)[C-](N)C(F)(F)F, 1448.8
methylthio: CSC(N)C(=O)OCNC(C)=O, CS[C-](N)C(=O)OCNC(C)=O, 1467.2
acetamido: CC(=O)NCOC(=O)C(N)NC(C)=O, CC(=O)NCOC(=O)[C-](N)NC(C)=O, 1488.7
chloro: CC(=O)NCOC(=O)C(N)Cl, CC(=O)NCOC(=O)[C-](N)Cl, 1498.3
H: CC(=O)NCOC(=O)CN, CC(=O)NCOC(=O)[CH-]N, 1505.5
isopropyl: CC(=O)NCOC(=O)C(N)C(C)C, CC(=O)NCOC(=O)[C-](N)C(C)C, 1507.0
acetoxy: CC(=O)NCOC(=O)C(N)OC(C)=O, CC(=O)NCOC(=O)[C-](N)OC(C)=O, 1509.6
hydroxy: CC(=O)NCOC(=O)C(N)O, CC(=O)NCOC(=O)[C-](N)O, 1511.7
tert-butyl: CC(=O)NCOC(=O)C(N)C(C)(C)C, CC(=O)NCOC(=O)[C-](N)C(C)(C)C, 1514.3
dimethylamino: CC(=O)NCOC(=O)C(N)N(C)C, CC(=O)NCOC(=O)[C-](N)N(C)C, 1516.9
fluoro: CC(=O)NCOC(=O)C(N)F, CC(=O)NCOC(=O)[C-](N)F, 1526.4
cyclopropyl: CC(=O)NCOC(=O)C(N)C1CC1, CC(=O)NCOC(=O)[C-](N)C1CC1, 1544.0